Computed electron affinities of radicals (isolated molecules, 298.15 K, ±0.02 eV)

radical                       anion                          electron affinity (eV)
N[CH]C(=O)CCc1ccccc1          N[CH-]C(=O)CCc1ccccc1          1.346
[NH]CC(=O)CCc1ccccc1          [NH-]CC(=O)CCc1ccccc1          1.366
N[CH]C(=O)CC=O                N[CH-]C(=O)CC=O                1.579
NC(=O)CC(=O)[CH]c1ccc(N)cc1   NC(=O)CC(=O)[CH-]c1ccc(N)cc1   2.055
[NH]c1ccc(CC(=O)CC(N)=O)cc1   [NH-]c1ccc(CC(=O)CC(N)=O)cc1   2.065
NCC(=O)[CH]Cc1ccccc1          NCC(=O)[CH-]Cc1ccccc1          2.117
NC(=O)CC(=O)[CH]S             NC(=O)CC(=O)[CH-]S             2.356
NC(=O)CC(=O)[CH]c1ccccc1      NC(=O)CC(=O)[CH-]c1ccccc1      2.619
NC(=O)[CH]C(=O)Cc1ccc(N)cc1   NC(=O)[CH-]C(=O)Cc1ccc(N)cc1   2.834
NC(=O)CC(=O)C[S]              NC(=O)CC(=O)C[S-]              2.839
NC(=O)[CH]C(=O)Cc1ccccc1      NC(=O)[CH-]C(=O)Cc1ccccc1      2.879
NCC(=O)[CH]C=O                NCC(=O)[CH-]C=O                3.027
NC(=O)[CH]C(=O)CS             NC(=O)[CH-]C(=O)CS             3.114
[NH]C(=O)CC(=O)Cc1ccc(N)cc1   [NH-]C(=O)CC(=O)Cc1ccc(N)cc1   3.308
[NH]C(=O)CC(=O)Cc1ccccc1      [NH-]C(=O)CC(=O)Cc1ccccc1      3.404
NC(=O)[CH]C(=O)C[N+](=O)[O-]  NC(=O)[CH-]C(=O)C[N+](=O)[O-]  3.440
[NH]C(=O)CC(=O)CS             [NH-]C(=O)CC(=O)CS             3.517
[NH]C(=O)CC(=O)C[N+](=O)[O-]  [NH-]C(=O)CC(=O)C[N+](=O)[O-]  3.735